**Calculated heats of reaction (isolated molecules, 298.15 K, from a machine-learned potential, ±3 kJ/mol)**

reaction: type | ΔH (kJ/mol) | Gibbs energy of reaction (kJ/mol)
OC(S)c1ccco1 + nitric acid, O[N+](=O)[O-] → O=[N+]([O-])c1ccc(C(O)S)o1 + water, O: nitration of the aromatic ring with nitric acid | -104 | -98
OC(S)c1ccncc1 + nitric acid, O[N+](=O)[O-] → O=[N+]([O-])c1cc(C(O)S)ccn1 + water, O: nitration of the aromatic ring with nitric acid | -120 | -114